## Enthalpies of isomers, calculated (gas phase, 298.15 K)

### C12H11ClO3S (±1.1 kJ/mol)

isomer: relative enthalpy (kJ/mol)
C=C/C=C(\C(=O)c1ccc(Cl)cc1)S(C)(=O)=O: 0
C=C/C=C(/C(=O)c1ccc(Cl)cc1)S(C)(=O)=O: 10

### C14H17NO2 (±1.1 kJ/mol)

C=C[C@H](C[C@H](C=C)C(=O)O)c1ccc(N)cc1: 0
C=C[C@@H](C[C@H](C=C)c1ccc(N)cc1)C(=O)O: 2

### C13H15F3N4 (±4 kJ/mol)

FC(F)(F)n1c(CNC2CCCC2)nc2cccnc21: 0
FC(F)(F)c1ncnc(/C=C/[C@@]23CCC[C@@H]2CCN3)n1: 47

### C4H9N3O (±0.8 kJ/mol)

CC(=O)N/C=N/CN: 0
CC(=O)N/C=N\CN: 9